Distorted molecules, calculated positions (Å) and forces (eV/Å, ±0.009). Atoms in the order of the SMILES, hydrogens last

**C=CCCCCOC(C)=O**

Energy above the relaxed shape: 0.343 eV

24
positions, forces
C 0.281 0.211 -4.121 -1.011 1.106 2.004
C -0.708 0.227 -3.179 0.844 -1.208 -2.229
C -0.854 1.094 -2.024 2.239 1.337 1.048
C -0.803 0.373 -0.682 0.260 -0.439 0.446
C 0.533 -0.320 -0.408 -0.353 -1.119 -1.843
C 0.602 -1.094 0.850 -1.863 0.592 1.020
O 0.439 -0.121 1.939 0.130 -1.178 0.641
C 0.392 -0.699 3.180 0.181 -0.730 -0.369
C 0.204 0.357 4.234 2.222 -0.168 0.036
O 0.494 -1.900 3.385 -0.135 1.588 -0.426
H 1.065 0.958 -4.009 0.042 -0.243 -0.297
H 0.281 -0.450 -4.959 0.004 -0.297 -0.213
H -1.485 -0.505 -3.281 -0.408 -0.432 -0.146
H -0.026 1.847 -2.059 -0.524 -0.408 0.144
H -1.748 1.661 -2.046 -1.105 0.487 -0.285
H -1.593 -0.379 -0.669 -0.097 -0.093 0.086
H -1.004 1.057 0.150 -0.050 0.028 -0.293
H 0.763 -1.044 -1.240 -0.346 0.562 0.615
H 1.336 0.373 -0.459 0.741 0.884 0.108
H -0.231 -1.813 0.939 0.378 0.209 -0.097
H 1.509 -1.614 0.991 1.067 -0.514 0.124
H 0.300 -0.094 5.217 -0.321 0.023 -0.051
H -0.703 0.862 4.075 -1.253 0.576 -0.006
H 1.022 1.111 4.132 -0.639 -0.561 -0.017

**N/C=C\C(=O)C[C@H]1CO1**

Energy above the relaxed shape: 0.293 eV

18
positions, forces
N -3.274 -0.556 -0.473 1.348 0.250 -0.440
C -2.563 0.098 0.456 3.716 -0.314 -1.719
C -1.167 0.362 0.314 -2.509 -0.806 -0.619
C -0.405 -0.031 -0.858 -1.190 -0.251 0.081
O -0.906 -0.619 -1.841 0.262 0.419 0.687
C 1.064 0.275 -0.829 -0.048 0.091 0.008
C 1.773 -0.382 0.321 0.107 1.037 -0.622
C 2.958 0.250 0.877 2.277 0.784 -0.433
O 1.757 0.337 1.551 -1.246 0.036 0.916
H -2.791 -0.842 -1.336 -0.216 0.284 0.644
H -4.226 -0.715 -0.337 -1.308 -0.267 0.104
H -3.004 0.360 1.368 -0.919 0.350 0.978
H -0.670 0.827 1.125 0.346 0.362 0.518
H 1.454 -0.070 -1.767 0.373 -0.293 -0.468
H 1.223 1.356 -0.795 -0.037 -0.040 0.202
H 1.668 -1.436 0.420 -0.117 -0.672 0.101
H 3.722 -0.377 1.355 -0.270 0.250 -0.177
H 3.361 1.228 0.477 -0.567 -1.219 0.237

**C=Cc1ccc(F)[nH]1**

Energy above the relaxed shape: 4.405 eV

14
positions, forces
C -1.970 -1.597 -0.093 7.029 -6.312 -3.312
C -0.566 -1.455 -0.391 -6.140 -1.316 1.629
C 0.163 -0.313 -0.204 -0.742 4.495 2.023
C 1.470 -0.219 -0.178 4.353 4.504 0.662
C 1.660 1.317 0.224 10.907 -1.380 -1.419
C 0.586 1.985 0.518 -0.768 -6.560 -1.909
F 0.151 3.094 0.764 -1.037 5.631 1.447
N -0.311 1.008 0.299 -9.267 -4.393 -1.098
H -2.528 -0.812 0.005 -3.482 4.076 0.795
H -2.305 -2.646 -0.438 -0.175 2.048 1.115
H 0.019 -2.325 -0.534 0.317 -0.746 -0.474
H 2.346 -0.902 -0.397 -1.580 0.950 0.245
H 2.884 1.816 0.160 -4.043 -1.485 0.384
H -1.489 1.053 0.375 4.630 0.487 -0.085

**NCCC(=C=O)C(=O)O**

Energy above the relaxed shape: 3.244 eV

16
positions, forces
N -1.322 -1.600 0.461 0.669 -5.354 1.115
C 0.178 -1.429 0.776 -3.546 -1.432 1.450
C 0.847 -0.797 -0.343 -11.868 0.460 -2.448
C 0.084 0.640 -0.621 4.508 -7.331 2.527
C -0.578 0.694 -1.688 -2.963 3.200 -2.468
O -1.285 1.107 -2.505 0.001 -1.189 -0.790
C 0.677 1.592 0.141 0.986 6.013 2.401
O 1.516 1.597 1.054 -2.044 -0.701 -2.261
O 0.073 2.816 -0.309 1.560 0.990 2.743
H -1.761 -0.766 0.548 -1.675 3.092 0.465
H -1.879 -2.329 1.163 2.346 2.614 -2.246
H 0.150 -0.833 1.674 1.042 0.090 0.399
H 0.462 -2.457 0.960 0.713 0.047 0.215
H 1.736 -0.689 -0.335 11.346 2.028 1.098
H 0.711 -1.346 -1.252 -0.577 -0.806 -0.465
H 0.342 3.529 0.377 -0.494 -1.721 -1.737